Calculated heats of reaction (isolated molecules, 298.15 K, machine-learned potential, ±0.04 eV)

| reaction | type | heat of reaction (eV) |
| --- | --- | --- |
| C=CCOC(C=C)c1ccc(C)cc1 + C=CC=C (1,3-butadiene) → C=CC(OCC1CC=CCC1)c1ccc(C)cc1 | Diels-Alder reaction with 1,3-butadiene | -1.776 |
| C=CCOC(C=C)c1ccc(C)cc1 + Br (hydrogen bromide) → C=CC(OCCCBr)c1ccc(C)cc1 | addition of hydrogen bromide to the C=C bond | -0.820 |
| C=CCOC(C=C)c1ccc(Cl)cc1 + BrBr (bromine) → C=CC(OCC(Br)CBr)c1ccc(Cl)cc1 | addition of bromine to the C=C bond | -1.321 |
| C=CCOC(C=C)c1ccc(Cl)cc1 + [H][H] (hydrogen) → C=CCOC(CC)c1ccc(Cl)cc1 | hydrogenation of the C=C bond | -1.380 |
| C=CCOC(C=C)c1ccc(F)cc1 + ClCl (chlorine) → C=CC(Cl)OC(C=C)c1ccc(F)cc1 + Cl (hydrogen chloride) | chlorination of a saturated carbon | -1.459 |
| C=CCOC(C=C)c1ccc(F)cc1 + ClCl (chlorine) → C=CCOC(C=C)c1ccc(F)c(Cl)c1 + Cl (hydrogen chloride) | chlorination of the aromatic ring | -1.160 |